Calculated isomers (isolated molecules, 298.15 K)

C16H19N7 (±0.014 eV)

isomer: relative enthalpy (eV)
CC[C@H]1c2ccccc2[C@@H]1CNc1nc2n[nH]nc2nc1NC: 0.000
CC[C@H]1c2ccccc2[C@H]1CNc1nc2n[nH]nc2nc1NC: 0.077

C13H22N4O2S2 (±0.013 eV)

CN(C)[C@]1(NO)C[C@H](N(O)Cc2cccnc2)SCCS1: 0.000
CN(C)[C@]1(NO)C[C@@H](N(O)Cc2cccnc2)SCCS1: 0.319

C9H18FNO (±0.02 eV)

CN(CC(C)(C)C)C(=O)CCF: 0.000
NCC[C@H](F)OC1CCCCC1: 0.180
CCO[C@H]1CCCC[C@@]1(F)CN: 0.294
CCO[C@H]1C[C@H](F)CC[C@H]1NC: 0.626
CCO[C@H]1NCCCCC[C@@H]1F: 0.915
ONCC[C@H]1CCC[C@@H](F)CC1: 1.836

C6H9ClO3 (±0.009 eV)

COC(=O)[C@H](O)/C=C/CCl: 0.000
COC(=O)[C@H](O)/C=C\CCl: 0.077

C8H16S (±0.008 eV)

CS[C@H]1CCCC[C@@H]1C: 0.000
CS[C@H]1CCCC[C@H]1C: 0.030

C7H10O3 (±0.009 eV)

CC(=O)O[C@H]1C[C@@H]1[C@H]1CO1: 0.000
CC(=O)O[C@H]1C[C@@H]1[C@@H]1CO1: 0.032
CC(=O)O[C@H]1C[C@H]1[C@H]1CO1: 0.061
CC(=O)O[C@H]1C[C@H]1[C@@H]1CO1: 0.116